Calculated bond dissociation enthalpies (isolated molecules, 298.15 K, some bonds left out, machine-learned potential, ±0.5 kcal/mol)

C=Cc1nc(CS)ns1

bond: radicals formed | bond dissociation enthalpy (kcal/mol)
- C-S: [CH2]c1nsc(C=C)n1 + sulfanyl radical, [SH] | 64.2
- C-H: C=Cc1nc([CH]S)ns1 + hydrogen atom, [H] | 83.3
- S-H: C=Cc1nc(C[S])ns1 + hydrogen atom, [H] | 87.9
- C-C: C=Cc1n[c]ns1 + [CH2]S | 99.8
- C-H: C=[C]c1nc(CS)ns1 + hydrogen atom, [H] | 104.9
- C-H: [CH]=Cc1nc(CS)ns1 + hydrogen atom, [H] | 111.7
- C-C: vinyl radical, [CH]=C + SCc1n[c]sn1 | 118.2

C=Cc1ncc(O)s1

- O-H: C=Cc1ncc([O])s1 + hydrogen atom, [H] | 68.7
- C-H: C=[C]c1ncc(O)s1 + hydrogen atom, [H] | 104.2
- C-O: C=Cc1nc[c]s1 + hydroxyl radical, [OH] | 110.6
- C-H: [CH]=Cc1ncc(O)s1 + hydrogen atom, [H] | 111.6
- C-H: C=Cc1n[c]c(O)s1 + hydrogen atom, [H] | 114.8
- C-C: vinyl radical, [CH]=C + Oc1cn[c]s1 | 116.6

C=Cc1ncnn1C#N

- C-N: C=CC1=NC=N[N]1 + [C]#N | 103.4
- C-H: C=[C]c1ncnn1C#N + hydrogen atom, [H] | 108.1
- C-H: [CH]=Cc1ncnn1C#N + hydrogen atom, [H] | 112.4
- C-H: C=Cc1n[c]nn1C#N + hydrogen atom, [H] | 119.3
- C-C: vinyl radical, [CH]=C + N#Cn1[c]ncn1 | 126.8

C=Cc1ncnn1C=C

- C-N: C=CC1=NC=N[N]1 + vinyl radical, [CH]=C | 100.3
- C-H: C=[C]c1ncnn1C=C + hydrogen atom, [H] | 106.4
- C-H: C=[C]n1ncnc1C=C + hydrogen atom, [H] | 111.5
- C-H: [CH]=Cc1ncnn1C=C + hydrogen atom, [H] | 113.0
- C-H: [CH]=Cn1ncnc1C=C + hydrogen atom, [H] | 113.7
- C-H: C=Cc1n[c]nn1C=C + hydrogen atom, [H] | 118.4
- C-C: vinyl radical, [CH]=C + C=Cn1[c]ncn1 | 123.5

C=Cc1ncon1

- C-H: C=[C]c1ncon1 + hydrogen atom, [H] | 112.7
- C-H: [CH]=Cc1ncon1 + hydrogen atom, [H] | 113.0
- C-H: C=Cc1n[c]on1 + hydrogen atom, [H] | 118.9
- C-C: vinyl radical, [CH]=C + [c]1ncon1 | 125.3

C=Cc1nn[nH]n1

- N-H: C=CC1=N[N]N=N1 + hydrogen atom, [H] | 103.4
- C-H: [CH]=Cc1nn[nH]n1 + hydrogen atom, [H] | 112.9
- C-C: vinyl radical, [CH]=C + [c]1nn[nH]n1 | 127.0